**Calculated enthalpies of isomers (gas phase, 298.15 K, from a machine-learned potential, ±1.9 kJ/mol)**

C7H10O2S

{"isomer": "C=CCSC(=O)CC(C)=O", "delta_h_relative_to_the_lowest_isomer_listed_kj_per_mol": 0.0}
{"isomer": "O=CCC(=O)SCC1CC1", "delta_h_relative_to_the_lowest_isomer_listed_kj_per_mol": 53.4}
{"isomer": "C#CCCC(=O)SCCO", "delta_h_relative_to_the_lowest_isomer_listed_kj_per_mol": 116.7}
{"isomer": "C=CCC(=O)SC[C@@H]1CO1", "delta_h_relative_to_the_lowest_isomer_listed_kj_per_mol": 118.1}
{"isomer": "C#CCSC(=O)CCOC", "delta_h_relative_to_the_lowest_isomer_listed_kj_per_mol": 170.1}

C11H24O2Si

{"isomer": "COC(C[Si](C)(C)C)(OC)C1CCC1", "delta_h_relative_to_the_lowest_isomer_listed_kj_per_mol": 0.0}
{"isomer": "COC(CC1CCC1)(OC)[Si](C)(C)C", "delta_h_relative_to_the_lowest_isomer_listed_kj_per_mol": 38.7}

C5H11NSi

{"isomer": "[C-]#[N+]C[Si](C)(C)C", "delta_h_relative_to_the_lowest_isomer_listed_kj_per_mol": 0.0}
{"isomer": "C[Si](C)(C)[C@@H]1C=N1", "delta_h_relative_to_the_lowest_isomer_listed_kj_per_mol": 97.6}
{"isomer": "C=CCN/C=C/[SiH3]", "delta_h_relative_to_the_lowest_isomer_listed_kj_per_mol": 137.8}
{"isomer": "CC#CC[SiH2]CN", "delta_h_relative_to_the_lowest_isomer_listed_kj_per_mol": 156.4}

C7H10F2O

{"isomer": "C=C(C)C/C(O)=C/C(F)F", "delta_h_relative_to_the_lowest_isomer_listed_kj_per_mol": 0.0}
{"isomer": "O=C(CC1CCC1)C(F)F", "delta_h_relative_to_the_lowest_isomer_listed_kj_per_mol": 17.6}
{"isomer": "O/C(=C\\C(F)F)CC1CC1", "delta_h_relative_to_the_lowest_isomer_listed_kj_per_mol": 41.8}
{"isomer": "C=C(CO/C=C/C)C(F)F", "delta_h_relative_to_the_lowest_isomer_listed_kj_per_mol": 69.0}
{"isomer": "OCCCC=C=CC(F)F", "delta_h_relative_to_the_lowest_isomer_listed_kj_per_mol": 95.3}